**Geometry (computed, isolated molecules, Å, at the energy minimum)**

COC(=O)[C@@H](Br)C[S@@](C)=O, C5H9BrO3S

Rotational constants (GHz): 1.029, 0.581, 0.430

19
COC(=O)[C@@H](Br)C[S@@](C)=O
C 1.9518 -2.1497 0.9692
O 1.4810 -1.5363 -0.2378
C 0.2819 -0.9782 -0.1376
O -0.4084 -0.9920 0.8510
C -0.1383 -0.3462 -1.4451
Br -0.9665 -1.7565 -2.5132
C -1.1412 0.7658 -1.2472
S -0.2911 2.1754 -0.4126
C -1.2088 2.1211 1.1270
O 1.0881 1.7007 -0.1149
H 2.0244 -1.4042 1.7561
H 1.2724 -2.9397 1.2774
H 2.9282 -2.5515 0.7271
H 0.7372 -0.0309 -2.0004
H -1.9762 0.4218 -0.6415
H -1.5010 1.1256 -2.2080
H -1.1133 1.1291 1.5614
H -2.2492 2.3669 0.9171
H -0.7709 2.8789 1.7719

COC(=O)[C@@H](C)Br, C4H7BrO2

Rotational constants (GHz): 2.819, 1.105, 0.890

14
COC(=O)[C@@H](C)Br
C -1.8016 0.9441 1.5663
O -1.2593 0.6367 0.2755
C -0.0859 -0.0028 0.3110
O 0.5210 -0.2545 1.3185
C 0.3816 -0.3642 -1.0801
C 1.8747 -0.5610 -1.1570
Br -0.5449 -2.0232 -1.5469
H -1.1129 1.5723 2.1244
H -2.7311 1.4660 1.3738
H -1.9810 0.0274 2.1215
H 0.0089 0.3637 -1.7935
H 2.3747 0.3759 -0.9099
H 2.1922 -1.3164 -0.4438
H 2.1636 -0.8639 -2.1599

COC(=O)CC(Br)Br, C4H6Br2O2

Rotational constants (GHz): 1.355, 0.511, 0.400

14
COC(=O)CC(Br)Br
C 0.7114 -2.3048 -0.9716
O 0.3557 -1.4200 0.1005
C -0.1317 -0.2410 -0.2955
O -0.2654 0.0865 -1.4462
C -0.5376 0.6082 0.8858
C -0.3833 2.0768 0.5693
Br -1.2376 3.1437 1.9350
Br 1.4866 2.5436 0.4065
H -0.1580 -2.5164 -1.5874
H 1.4850 -1.8532 -1.5857
H 1.0747 -3.2060 -0.4929
H -1.5912 0.4022 1.0863
H 0.0328 0.3363 1.7699
H -0.8414 2.3441 -0.3738

COC(=O)C[C@@H](Br)[S@@](C)=O, C5H9BrO3S

Rotational constants (GHz): 1.039, 0.561, 0.436

19
COC(=O)C[C@@H](Br)[S@@](C)=O
C -2.2516 -2.3912 1.1514
O -1.5872 -1.2943 0.5103
C -0.2818 -1.4949 0.2819
O 0.3027 -2.5060 0.5664
C 0.3521 -0.3080 -0.4005
C -0.0875 1.0167 0.1778
Br 0.5424 1.2815 1.9908
S 0.3872 2.4551 -0.8441
C 2.1656 2.2078 -0.8787
O -0.1052 2.1167 -2.2002
H -3.2833 -2.0801 1.2642
H -1.7986 -2.5863 2.1194
H -2.1813 -3.2835 0.5361
H 0.0536 -0.3135 -1.4535
H 1.4284 -0.4392 -0.3377
H -1.1710 1.0820 0.2272
H 2.3835 1.2960 -1.4294
H 2.5636 2.1772 0.1326
H 2.5683 3.0639 -1.4139

COC(=O)C[C@@H](Br)c1ccccc1, C10H11BrO2

Rotational constants (GHz): 0.607, 0.468, 0.307

24
COC(=O)C[C@@H](Br)c1ccccc1
C -2.6236 -0.4975 -2.4656
O -1.8661 0.5744 -1.8891
C -0.5469 0.3557 -1.8424
O -0.0189 -0.6513 -2.2414
C 0.1905 1.5349 -1.2558
C 1.4168 1.0552 -0.4954
Br 2.4752 2.6311 0.0057
C 1.0773 0.2370 0.7152
C 0.3522 0.7804 1.7764
C 0.0020 -0.0084 2.8629
C 0.3713 -1.3505 2.9001
C 1.0916 -1.8972 1.8459
C 1.4432 -1.1056 0.7569
H -2.2978 -0.6841 -3.4852
H -3.6553 -0.1675 -2.4445
H -2.4958 -1.4025 -1.8782
H -0.4744 2.1073 -0.6134
H 0.4919 2.1792 -2.0829
H 2.0649 0.4914 -1.1579
H 0.0818 1.8282 1.7605
H -0.5530 0.4239 3.6835
H 0.1015 -1.9630 3.7487
H 1.3806 -2.9383 1.8681
H 1.9909 -1.5327 -0.0722

CO[C@@H](Br)CCC(=O)O, C5H9BrO3

Rotational constants (GHz): 2.089, 0.524, 0.473

18
CO[C@@H](Br)CCC(=O)O
C 2.6151 -0.1064 -0.4404
O 1.2776 -0.0108 -0.9059
C 0.5379 0.9592 -0.2814
Br 1.1342 2.7863 -0.8293
C -0.9152 0.8146 -0.6669
C -1.4738 -0.5576 -0.3168
C -1.5527 -0.8064 1.1627
O -1.2330 -0.0326 2.0284
O -2.0415 -2.0329 1.4330
H 3.1730 0.7922 -0.7030
H 3.0526 -0.9708 -0.9285
H 2.6339 -0.2429 0.6429
H 0.6952 0.9709 0.7956
H -1.4815 1.5963 -0.1650
H -0.9987 0.9720 -1.7413
H -2.4812 -0.6715 -0.7187
H -0.8734 -1.3510 -0.7608
H -2.0685 -2.1086 2.3952